Conformers of NCc1ncsc1SCc1ccnnc1, calculated (gas phase, atoms numbered as in the SMILES, hydrogens last, ±0.1 kcal/mol)

conformer,shape,ΔE (kcal/mol)
1,H16-N1-C2-C3 178°; N1-C2-C3-N4 -71°; S6-C7-S8-C9 103°; C7-S8-C9-C10 -52°; S8-C9-C10-C11 102°,0.00
2,H16-N1-C2-C3 -178°; N1-C2-C3-N4 75°; S6-C7-S8-C9 -102°; C7-S8-C9-C10 55°; S8-C9-C10-C11 76°,0.32
3,H16-N1-C2-C3 61°; N1-C2-C3-N4 51°; S6-C7-S8-C9 -79°; C7-S8-C9-C10 -58°; S8-C9-C10-C11 -78°,0.60
4,H16-N1-C2-C3 48°; N1-C2-C3-N4 -51°; S6-C7-S8-C9 76°; C7-S8-C9-C10 54°; S8-C9-C10-C11 -101°,0.89
5,H16-N1-C2-C3 58°; N1-C2-C3-N4 -55°; S6-C7-S8-C9 -84°; C7-S8-C9-C10 -58°; S8-C9-C10-C11 97°,1.68